Conformers, computed (isolated molecules, atoms numbered as in the SMILES, hydrogens last, ±0.1 kcal/mol):

CP(C)C[C@@H](CC=O)c1ccc(C(F)(F)F)cc1:

| conformer | shape | energy above the lowest (kcal/mol) |
| --- | --- | --- |
| 1 | C1-P2-C4-C5 92°; P2-C4-C5-C6 175°; C4-C5-C6-C7 -72°; C5-C6-C7-O8 -4°; C4-C5-C9-C10 106° | 0.00 |
| 2 | C1-P2-C4-C5 76°; P2-C4-C5-C6 70°; C4-C5-C6-C7 -163°; C5-C6-C7-O8 10°; C4-C5-C9-C10 129° | 0.13 |
| 3 | C1-P2-C4-C5 -172°; P2-C4-C5-C6 172°; C4-C5-C6-C7 -168°; C5-C6-C7-O8 9°; C4-C5-C9-C10 113° | 0.22 |
| 4 | C1-P2-C4-C5 179°; P2-C4-C5-C6 53°; C4-C5-C6-C7 -87°; C5-C6-C7-O8 -27°; C4-C5-C9-C10 -68° | 0.36 |
| 5 | C1-P2-C4-C5 -74°; P2-C4-C5-C6 171°; C4-C5-C6-C7 -72°; C5-C6-C7-O8 -6°; C4-C5-C9-C10 120° | 0.58 |

CP(C)C[C@@H](CC=O)c1ccc(F)cc1:

| conformer | shape | energy above the lowest (kcal/mol) |
| --- | --- | --- |
| 1 | C1-P2-C4-C5 177°; P2-C4-C5-C6 70°; C4-C5-C6-C7 -163°; C5-C6-C7-O8 11°; C4-C5-C9-C10 129° | 0.00 |
| 2 | C1-P2-C4-C5 91°; P2-C4-C5-C6 173°; C4-C5-C6-C7 -65°; C5-C6-C7-O8 123°; C4-C5-C9-C10 108° | 0.37 |
| 3 | C1-P2-C4-C5 167°; P2-C4-C5-C6 -68°; C4-C5-C6-C7 -177°; C5-C6-C7-O8 -134°; C4-C5-C9-C10 77° | 0.97 |
| 4 | C1-P2-C4-C5 79°; P2-C4-C5-C6 69°; C4-C5-C6-C7 -176°; C5-C6-C7-O8 -132°; C4-C5-C9-C10 111° | 1.26 |
| 5 | C1-P2-C4-C5 179°; P2-C4-C5-C6 62°; C4-C5-C6-C7 60°; C5-C6-C7-O8 -7°; C4-C5-C9-C10 142° | 1.34 |

CS(=O)(=O)[C@@H](CC#N)CC=O:

| conformer | shape | energy above the lowest (kcal/mol) |
| --- | --- | --- |
| 1 | C1-S2-C5-C6 -72°; S2-C5-C6-C7 80°; S2-C5-C9-C10 161°; C5-C9-C10-O11 -2° | 0.00 |
| 2 | C1-S2-C5-C6 74°; S2-C5-C6-C7 -73°; S2-C5-C9-C10 166°; C5-C9-C10-O11 -2° | 0.57 |
| 3 | C1-S2-C5-C6 168°; S2-C5-C6-C7 -177°; S2-C5-C9-C10 89°; C5-C9-C10-O11 0° | 0.80 |
| 4 | C1-S2-C5-C6 132°; S2-C5-C6-C7 -177°; S2-C5-C9-C10 72°; C5-C9-C10-O11 9° | 0.94 |
| 5 | C1-S2-C5-C6 -56°; S2-C5-C6-C7 -170°; S2-C5-C9-C10 -79°; C5-C9-C10-O11 4° | 1.90 |

CS(=O)(=O)[C@@H](CC=O)CB(O)O:

| conformer | shape | energy above the lowest (kcal/mol) |
| --- | --- | --- |
| 1 | C1-S2-C5-C6 65°; S2-C5-C6-C7 -89°; C5-C6-C7-O8 1°; S2-C5-C9-B10 -78°; C5-C9-B10-O11 -143°; hydrogen bond O12-H···O4 1.81 Å | 0.00 |
| 2 | C1-S2-C5-C6 175°; S2-C5-C6-C7 -167°; C5-C6-C7-O8 2°; S2-C5-C9-B10 110°; C5-C9-B10-O11 58°; hydrogen bond O11-H···O8 1.96 Å | 0.26 |
| 3 | C1-S2-C5-C6 65°; S2-C5-C6-C7 -90°; C5-C6-C7-O8 1°; S2-C5-C9-B10 -80°; C5-C9-B10-O11 -145°; hydrogen bond O12-H···O4 1.83 Å | 3.35 |